# Computed conformers (isolated molecules, atoms numbered as in the SMILES, hydrogens last, machine-learned potential, ±0.1 kcal/mol)

## CC(=O)c1c([C@H](CC[C@H]2Cc3cc[nH]c3C2)[N+](=O)[O-])cnnc1F

conformer	shape	energy above the lowest (kcal/mol)
1	C1-C2-C4-C5 -122°; C4-C5-C6-C7 -158°; C5-C6-C7-C8 160°; C6-C7-C8-C9 -84°; C7-C8-C9-C10 -53°; hydrogen bond N14-H···O3 2.22 Å	0.00
2	C1-C2-C4-C5 -123°; C4-C5-C6-C7 -148°; C5-C6-C7-C8 171°; C6-C7-C8-C9 -178°; C7-C8-C9-C10 62°	1.78
3	C1-C2-C4-C5 -141°; C4-C5-C6-C7 -104°; C5-C6-C7-C8 179°; C6-C7-C8-C9 -59°; C7-C8-C9-C10 178°	1.90
4	C1-C2-C4-C5 -144°; C4-C5-C6-C7 -100°; C5-C6-C7-C8 178°; C6-C7-C8-C9 -70°; C7-C8-C9-C10 73°	2.17
5	C1-C2-C4-C5 -137°; C4-C5-C6-C7 -122°; C5-C6-C7-C8 65°; C6-C7-C8-C9 179°; C7-C8-C9-C10 176°	2.23

## C[Si](C)(C)ON[C@]1(Br)C[C@@H]2C[C@H]([Si](C)(C)C)[C@H](C=O)C[C@]2(O)C1

conformer	shape	energy above the lowest (kcal/mol)
1	C1-Si2-O5-N6 -62°; Si2-O5-N6-C7 -151°; O5-N6-C7-Br8 -62°; C11-C12-Si13-C14 -155°; C12-C17-C18-O19 12°; C9 on C10 equatorial; Si13 on C12 equatorial; C18 on C17 axial; O22 on C21 equatorial; C23 on C21 axial	0.00
2	C1-Si2-O5-N6 178°; Si2-O5-N6-C7 134°; O5-N6-C7-Br8 60°; C11-C12-Si13-C14 180°; C12-C17-C18-O19 -104°	1.99
3	C1-Si2-O5-N6 61°; Si2-O5-N6-C7 135°; O5-N6-C7-Br8 61°; C11-C12-Si13-C14 -166°; C12-C17-C18-O19 -8°	2.27
4	C1-Si2-O5-N6 -180°; Si2-O5-N6-C7 -136°; O5-N6-C7-Br8 -61°; C11-C12-Si13-C14 169°; C12-C17-C18-O19 -113°	3.81
5	C1-Si2-O5-N6 -57°; Si2-O5-N6-C7 -142°; O5-N6-C7-Br8 -174°; C11-C12-Si13-C14 78°; C12-C17-C18-O19 -136°; C9 on C10 equatorial; Si13 on C12 equatorial; C18 on C17 axial; O22 on C21 equatorial; C23 on C21 axial	4.26

## Nc1cccc(C(=O)Cn2nccc2F)n1

conformer	shape	energy above the lowest (kcal/mol)
1	H17-N1-C2-C3 164°; C5-C6-C7-O8 2°; C6-C7-C9-N10 173°; C7-C9-N10-N11 -95°	0.00
2	H17-N1-C2-C3 -165°; C5-C6-C7-O8 2°; C6-C7-C9-N10 174°; C7-C9-N10-N11 -95°	0.05
3	H17-N1-C2-C3 -164°; C5-C6-C7-O8 -17°; C6-C7-C9-N10 -52°; C7-C9-N10-N11 -54°	0.48
4	H17-N1-C2-C3 164°; C5-C6-C7-O8 17°; C6-C7-C9-N10 49°; C7-C9-N10-N11 -131°	2.24

## CC(=O)NCB[Si](C)(C)C

conformer	shape	energy above the lowest (kcal/mol)
1	C1-C2-N4-C5 180°; C2-N4-C5-B6 179°; N4-C5-B6-Si7 -177°; C5-B6-Si7-C8 -123°	0.00
2	C1-C2-N4-C5 179°; C2-N4-C5-B6 -175°; N4-C5-B6-Si7 177°; C5-B6-Si7-C8 9°	0.01
3	C1-C2-N4-C5 -177°; C2-N4-C5-B6 171°; N4-C5-B6-Si7 -178°; C5-B6-Si7-C8 -139°	0.07

## c1ccc(Cc2ccc(C3CC3)cc2)cc1

conformer	shape	energy above the lowest (kcal/mol)
1	C3-C4-C5-C6 -117°; C4-C5-C6-C7 -117°; C8-C9-C10-C11 144°	0.00
2	C3-C4-C5-C6 -109°; C4-C5-C6-C7 -109°; C8-C9-C10-C11 -34°	0.15
3	C3-C4-C5-C6 154°; C4-C5-C6-C7 101°; C8-C9-C10-C11 33°	0.15
4	C3-C4-C5-C6 -56°; C4-C5-C6-C7 116°; C8-C9-C10-C11 -124°	0.93
5	C3-C4-C5-C6 138°; C4-C5-C6-C7 -62°; C8-C9-C10-C11 -128°	0.94

## C=Cc1onnc1C(F)(F)F

conformer	shape	energy above the lowest (kcal/mol)
1	C1-C2-C3-O4 0°; N6-C7-C8-F9 0°	0.00
2	C1-C2-C3-O4 180°; N6-C7-C8-F9 -120°	1.10